Distorted molecules: computed forces (eV/Å, ±0.009) and positions (Å); atoms in the order of the SMILES, hydrogens last

OCCC/C=N\O

Energy above the relaxed shape: 4.371 eV

atom	Fx (eV/Å)	Fy (eV/Å)	Fz (eV/Å)	x (Å)	y (Å)	z (Å)
O1	-1.077	-2.186	-3.873	-0.135	-0.056	2.195
C2	5.202	2.365	5.417	-0.465	0.995	1.177
C3	-3.311	-2.735	-9.008	0.713	1.284	0.352
C4	-4.878	-3.747	2.611	1.091	0.002	-0.781
C5	7.560	3.239	3.514	-0.333	-0.516	-1.505
N6	-4.149	-3.782	0.373	-1.228	-1.157	-1.037
O7	-1.275	-1.012	1.140	-0.831	-2.054	-0.052
H8	0.033	3.573	2.267	-0.173	-0.987	1.607
H9	-3.333	-0.943	-2.052	-1.348	0.932	0.723
H10	-0.725	-1.746	0.048	-0.466	2.014	1.731
H11	5.150	1.144	3.350	1.643	1.518	0.484
H12	-1.184	-0.893	1.877	0.617	2.068	-0.536
H13	1.140	0.205	-0.636	1.752	0.272	-1.549
H14	1.431	2.385	-0.465	1.191	-1.057	-0.274
H15	-1.826	3.425	-5.075	-0.485	0.015	-2.288
H16	1.240	0.710	0.511	-1.620	-2.652	-0.084

C#C[C@H]1CC[C@@H]1N(C)C

Energy above the relaxed shape: 4.138 eV

atom	Fx (eV/Å)	Fy (eV/Å)	Fz (eV/Å)	x (Å)	y (Å)	z (Å)
C1	27.738	-0.347	7.059	3.337	0.023	-0.391
C2	-28.802	0.613	-7.941	2.329	0.013	-0.650
C3	2.388	-1.374	1.323	0.858	0.099	-1.074
C4	6.632	-2.013	-4.781	0.209	-0.952	-1.975
C5	-4.454	3.122	1.907	-0.967	-1.003	-1.226
C6	-2.640	-3.188	0.456	-0.168	-0.261	-0.045
N7	5.857	0.837	-1.879	-0.955	0.757	0.664
C8	-7.402	-3.068	2.756	-1.906	0.227	1.415
C9	-0.469	6.241	-2.245	0.021	1.316	1.596
H10	-1.039	0.233	-0.144	4.395	-0.060	-0.156
H11	0.085	2.610	-1.037	0.527	1.018	-1.385
H12	-0.996	1.457	-0.258	0.828	-1.930	-1.839
H13	-0.699	-0.365	2.276	0.308	-0.745	-3.137
H14	1.096	-1.250	0.717	-1.762	-0.251	-1.620
H15	-0.488	-0.796	0.246	-1.423	-1.941	-1.044
H16	-0.255	1.266	-0.181	0.192	-1.128	0.609
H17	1.759	1.000	0.851	-2.761	-0.317	0.795
H18	0.237	0.825	-0.725	-1.638	-0.565	2.197
H19	1.021	-0.922	-0.634	-2.513	1.024	1.974
H20	-0.975	-1.388	0.525	0.852	1.896	1.045
H21	0.506	-1.463	-0.110	-0.483	2.221	2.088
H22	0.899	-2.026	1.820	0.427	0.690	2.292